Reaction thermochemistry (calculated, gas phase, 298.15 K, machine-learned potential, ±0.7 kcal/mol)

reaction	heat of reaction (kcal/mol)
Cc1ncc[nH]1 + FC(F)F ⇌ FC(F)(F)c1ncc[nH]1 + C	-0.5
FC(F)(F)c1ncc(Cl)[nH]1 + Cl ⇌ FC(F)(F)c1ncc[nH]1 + ClCl	24.9
ClC1CCC2CNCC23COCCC13 + Cl ⇌ C1CC2CCOCC23CNCC3C1 + ClCl	31.2
ClC12CCCC3CCOCC31CNC2 + Cl ⇌ C1CC2CCOCC23CNCC3C1 + ClCl	32.5
C=CCC=NCN + 2 O ⇌ C=CCC=NC[N+](=O)[O-] + 3 [H][H]	107.7
O=[N+]([O-])CN=CCCCCl ⇌ C=CCC=NC[N+](=O)[O-] + Cl	16.1
FC1CC=CC(Br)C1 + Cl ⇌ FC1CCC(Cl)C(Br)C1	-15.1
FC1CC=C(Cl)CC1 + Br ⇌ FC1CCC(Cl)C(Br)C1	-16.6
CCCC(=O)N(C)C(Cl)C(=O)O + Cl ⇌ CCCC(=O)N(C)CC(=O)O + ClCl	26.0
CCCC(=O)N(C)CC(=O)NC + O ⇌ CCCC(=O)N(C)CC(=O)O + CN	9.1
C=CCC + Cc1cccc(N)c1 ⇌ C=CCCc1cccc(N)c1 + C	-3.0
CCCCc1cccc(N)c1 ⇌ C=CCCc1cccc(N)c1 + [H][H]	30.2
O=Cc1c[nH]cn1 + [H][H] ⇌ OCc1c[nH]cn1	-14.8
CO + Cc1c[nH]cn1 ⇌ OCc1c[nH]cn1 + C	-5.4
NCc1ccc(Cl)nc1C(F)(F)F + Cl ⇌ NCc1cccnc1C(F)(F)F + ClCl	29.9
NCc1cc(Cl)cnc1C(F)(F)F + Cl ⇌ NCc1cccnc1C(F)(F)F + ClCl	28.1
CS(=O)(=O)c1ccc2c([N+](=O)[O-])cc(N)cc2n1 + O ⇌ CS(=O)(=O)c1ccc2ccc(N)cc2n1 + O[N+](=O)[O-]	25.4
CS(=O)(=O)c1cc([N+](=O)[O-])c2ccc(N)cc2n1 + O ⇌ CS(=O)(=O)c1ccc2ccc(N)cc2n1 + O[N+](=O)[O-]	24.0
CC(F)(F)F + COC(=O)CC(C)=O ⇌ COC(=O)CC(=O)CC(F)(F)F + C	1.5
CO + O=C(O)CC(=O)CC(F)(F)F ⇌ COC(=O)CC(=O)CC(F)(F)F + O	-5.4
CC(CCCBr)P(C)(C)=O ⇌ C=CCC(C)P(C)(C)=O + Br	18.1
C=C + CCC(C)P(C)(C)=O ⇌ C=CCC(C)P(C)(C)=O + C	-5.7